Bond lengths and angles (calculated, isolated molecules, atoms numbered as in the SMILES, hydrogens last)

**c1ccc2ncc(NCc3ccoc3)cc2c1**

bond,length (Å)
C1:C2,1.411
C2:C3,1.373
C3:C4,1.412
C4:N5,1.368
N5:C6,1.304
C6:C7,1.428
C7-N8,1.387
N8-C9,1.452
C9-C10,1.489
C10:C11,1.437
C11:C12,1.353
C12:O13,1.360
O13:C14,1.358
C7:C15,1.374
C15:C16,1.416
C16:C17,1.415
C17:C1,1.373
C16:C4,1.414
C14:C10,1.356

angle,value (degrees)
C2-C1-C17,120.5
C1-C2-C3,120.1
C2-C3-C4,120.3
C3-C4-N5,118.3
C3-C4-C16,119.8
N5-C4-C16,121.9
C4-N5-C6,117.8
N5-C6-C7,125.0
C6-C7-N8,117.9
C6-C7-C15,117.7
N8-C7-C15,124.4
C7-N8-C9,119.1
N8-C9-C10,110.1
C9-C10-C11,127.4

**C1C[C@@H]2C[C@@H]2CS1**

bond,length (Å)
C1-C2,1.521
C2-C3,1.522
C3-C4,1.507
C4-C5,1.498
C5-C6,1.508
C6-S7,1.806
S7-C1,1.805
C5-C3,1.513

angle,value (degrees)
C2-C1-S7,112.0
C1-C2-C3,114.2
C2-C3-C4,120.5
C2-C3-C5,122.5
C4-C3-C5,59.5
C3-C4-C5,60.4
C4-C5-C6,121.4
C4-C5-C3,60.1
C6-C5-C3,122.3
C5-C6-S7,114.1
C6-S7-C1,95.8

**C1C[C@@H]2C[C@H]2CS1**

bond,length (Å)
C1-C2,1.547
C2-C3,1.500
C3-C4,1.506
C4-C5,1.510
C5-C6,1.494
C6-S7,1.849
S7-C1,1.841
C5-C3,1.497

angle,value (degrees)
C2-C1-S7,117.9
C1-C2-C3,102.5
C2-C3-C4,139.4
C2-C3-C5,111.3
C4-C3-C5,60.4
C3-C4-C5,59.5
C4-C5-C6,138.3
C4-C5-C3,60.1
C6-C5-C3,111.2
C5-C6-S7,102.5
C6-S7-C1,104.8

**O/N=C/[C@@H]1CCCC[C@H]2OC[C@H]12**

bond,length (Å)
O1-N2,1.405
N2=C3,1.273
C3-C4,1.493
C4-C5,1.546
C5-C6,1.538
C6-C7,1.537
C7-C8,1.531
C8-C9,1.501
C9-O10,1.447
O10-C11,1.450
C11-C12,1.533
C12-C4,1.522
C12-C9,1.527

angle,value (degrees)
O1-N2-C3,110.5
N2-C3-C4,120.0
C3-C4-C5,109.1
C3-C4-C12,112.4
C5-C4-C12,109.6
C4-C5-C6,116.5
C5-C6-C7,115.3
C6-C7-C8,116.4
C7-C8-C9,110.1
C8-C9-O10,116.6
C8-C9-C12,115.8
O10-C9-C12,90.6
C9-O10-C11,90.1
O10-C11-C12,90.2

**OOc1ccccc1**

bond,length (Å)
O1-O2,1.442
O2-C3,1.376
C3:C4,1.393
C4:C5,1.386
C5:C6,1.393
C6:C7,1.387
C7:C8,1.394
C8:C3,1.386

angle,value (degrees)
O1-O2-C3,110.3
O2-C3-C4,113.9
O2-C3-C8,124.7
C4-C3-C8,121.4
C3-C4-C5,119.1
C4-C5-C6,120.5
C5-C6-C7,119.4
C6-C7-C8,121.1
C7-C8-C3,118.5

**CP(C)[C@@]1([C@@H](O)[C@@H]2CCCN2)Cc2oncc2[C@@H]2CCCC[C@H]21**

bond,length (Å)
C1-P2,1.836
P2-C3,1.841
P2-C4,1.906
C4-C5,1.549
C5-O6,1.417
C5-C7,1.539
C7-C8,1.531
C8-C9,1.544
C9-C10,1.536
C10-N11,1.465
C4-C12,1.544
C12-C13,1.479
C13:O14,1.343
O14:N15,1.400
N15:C16,1.309
C16:C17,1.422
C17-C18,1.489
C18-C19,1.536
C19-C20,1.538
C20-C21,1.522
C21-C22,1.531
C22-C23,1.549
C23-C4,1.564
N11-C7,1.470
C17:C13,1.352
C23-C18,1.539

angle,value (degrees)
C1-P2-C3,96.2
C1-P2-C4,104.3
C3-P2-C4,105.4
P2-C4-C5,107.2
P2-C4-C12,112.7
P2-C4-C23,107.5
C5-C4-C12,109.0
C5-C4-C23,109.0
C12-C4-C23,111.3
C4-C5-O6,109.0
C4-C5-C7,117.9
O6-C5-C7,107.7
C5-C7-C8,118.1
C5-C7-N11,106.7